# Geometry of CSc1nc(C[C@]2(N)CCc3ccc(C#N)cc3N2B(O)O)n[nH]1, C14H17BN6O2S (calculated, isolated molecules, Å, at the energy minimum)

41
CSc1nc(C[C@]2(N)CCc3ccc(C#N)cc3N2B(O)O)n[nH]1
C -5.1004 -3.2024 -0.4453
S -4.8929 -3.1599 1.3433
C -3.2590 -2.5705 1.3939
N -2.5145 -2.1843 0.3744
C -1.3393 -1.8186 0.9694
C -0.1722 -1.3384 0.1692
C 0.6871 -0.2480 0.8280
N 1.3682 -0.8305 1.9926
C -0.1916 0.9429 1.2414
C 0.6378 2.2185 1.3116
C 1.0705 2.4978 -0.0903
C 0.9168 3.7343 -0.7043
C 1.2407 3.9102 -2.0411
C 1.6915 2.8103 -2.7702
C 1.9979 2.9622 -4.1640
N 2.2378 3.0922 -5.2898
C 1.8330 1.5568 -2.1745
C 1.5466 1.3979 -0.8195
N 1.7248 0.1647 -0.1480
B 2.8304 -0.7252 -0.4592
O 3.6789 -0.3951 -1.4828
O 3.0649 -1.8680 0.2383
N -1.3262 -1.9543 2.2828
N -2.5692 -2.4387 2.5406
H -4.3809 -3.8826 -0.8885
H -4.9772 -2.2077 -0.8593
H -6.1127 -3.5604 -0.6131
H 0.4700 -2.1861 -0.0774
H -0.5586 -0.9413 -0.7684
H 0.6689 -1.2158 2.6195
H 1.8725 -0.1036 2.4878
H -0.9927 1.0902 0.5133
H -0.6552 0.6950 2.1947
H 1.5058 2.0700 1.9620
H 0.0630 3.0497 1.7167
H 0.5404 4.5671 -0.1252
H 1.1339 4.8715 -2.5210
H 2.1787 0.7232 -2.7619
H 4.4010 -1.0251 -1.5132
H 2.5320 -1.8453 1.0576
H -2.8503 -2.6527 3.4798

Rotational constants (GHz): 0.364, 0.110, 0.102